**Reaction thermochemistry, computed (isolated molecules, 298.15 K, ±2 kJ/mol)**

reaction	ΔH (kJ/mol)	ΔG (kJ/mol)
O=CCC=S + O → OC(O)CC=S	-36.5	12.6
O=CCC=S + ClCl → O=CC(Cl)C=S + Cl	-107.2	-105.2
N#Cc1cc(N)no1 + O[N+](=O)[O-] → N#Cc1onc(N)c1[N+](=O)[O-] + O	-94.4	-88.4
N#Cc1cc(N)no1 + ClCl → N#Cc1onc(N)c1Cl + Cl	-102.7	-101.2
CN=CF + ClCl → FC=NCCl + Cl	-112.1	-111.2
CN=CF + [H][H] → CNCF	-92.2	-56.3
CSCOCC(N)=O + O → CSCOCC(=O)O + N	13.4	14.7
CSCOCC(N)=O + C → CCOCSC + NC=O	33.2	22.5